Relaxed molecules: calculated positions (Å); atoms in no particular order

27
C9H13NO3S
H 0.194 -0.181 -2.354
H 3.157 -2.988 0.890
O 2.588 -0.296 1.469
C -0.880 0.690 -0.690
C 2.315 -2.891 1.568
H -1.696 -0.011 -3.220
H -1.201 1.690 -3.229
H -2.517 2.905 -0.633
O 1.411 -1.296 3.395
H 2.271 -3.734 2.253
H -3.365 1.540 0.113
C -2.966 1.923 -0.823
H -1.568 1.521 1.184
H 2.181 -0.771 -1.050
C 1.405 0.011 0.780
C 0.213 0.053 -1.303
H -2.917 1.247 -3.256
O 3.862 -1.470 3.106
H 0.430 0.909 2.456
S 2.553 -1.459 2.561
C 1.341 -0.289 -0.570
H 1.377 -2.793 1.030
C -0.769 1.006 0.677
H -3.801 2.050 -1.508
C 0.360 0.669 1.406
N -2.031 0.983 -1.404
C -1.946 0.981 -2.849

SMILES: CN(C)c1ccc(OS(C)(=O)=O)cc1

---

26
C7H17NSi
H 1.602 -1.198 2.902
H 1.946 -2.642 1.950
H 0.966 -2.869 -0.931
H 0.297 -2.304 2.475
H -1.660 3.294 0.415
H 0.156 0.718 -1.585
C -0.984 1.282 0.138
H 0.073 -1.570 -1.715
H -2.073 -0.177 -1.853
H -0.685 -2.510 -0.428
H -0.571 2.317 -1.674
Si 0.910 -0.881 0.541
C -2.001 2.277 0.617
N -1.942 0.808 -2.046
H -1.825 0.898 -3.047
H -2.178 2.177 1.686
C 1.219 -1.845 2.112
C -0.746 1.289 -1.348
C -0.344 0.437 0.964
H -2.940 2.143 0.082
C 0.253 -2.061 -0.757
H -0.607 0.522 2.018
H 3.265 -0.925 -0.219
C 2.526 -0.141 -0.042
H 2.931 0.538 0.709
H 2.409 0.422 -0.968

SMILES: C/C(=C/[Si](C)(C)C)CN

---

27
C10H15NO
C 0.578 -0.263 -0.989
H -0.898 -1.870 -0.365
H -1.690 2.538 1.210
C 0.180 1.275 1.160
C 0.555 1.109 -0.357
C -0.028 0.043 1.985
H 0.329 -2.469 -2.467
H 1.028 -1.495 3.050
H 0.189 0.552 -2.969
H 0.887 1.934 1.672
H 1.934 -0.789 1.706
C -0.240 -1.541 -2.516
H -2.130 0.012 1.848
H 1.368 -0.871 -0.543
C 0.690 -0.310 -2.532
N -1.015 1.983 0.709
H -1.357 -1.341 2.848
H 1.457 1.662 -0.621
H 1.739 0.117 3.196
C -0.718 -1.103 -1.114
C -0.708 1.945 -0.623
O -1.250 2.402 -1.596
H -0.986 -1.621 -3.302
H -1.594 -0.458 -1.184
C -1.238 -0.452 2.244
C 1.234 -0.571 2.515
H 1.683 -0.416 -2.964

SMILES: C=C(C)[C@@H]1NC(=O)[C@@H]1C1CCC1